## Effects of one substituent (calculated, gas phase, 298.15 K, ±2 kJ/mol)

### Bond dissociation enthalpy

substituent: molecule | product | bond dissociation enthalpy (kJ/mol)
phenyl: CN(C)CNC(=O)NCc1ccccc1 | CN(C)CNC([NH])=O + [CH2]c1ccccc1 | 332
cyano: CN(C)CNC(=O)NCC#N | CN(C)CNC([NH])=O + [CH2]C#N | 347
dimethylamino: CN(C)CNC(=O)NCN(C)C | [CH2]N(C)C + CN(C)CNC([NH])=O | 365
mercapto: CN(C)CNC(=O)NCS | CN(C)CNC([NH])=O + [CH2]S | 368
methoxycarbonyl: COC(=O)CNC(=O)NCN(C)C | [CH2]C(=O)OC + CN(C)CNC([NH])=O | 371
carbamoyl: CN(C)CNC(=O)NCC(N)=O | CN(C)CNC([NH])=O + [CH2]C(N)=O | 384
chloro: CN(C)CNC(=O)NCCl | CN(C)CNC([NH])=O + [CH2]Cl | 385
methyl: CCNC(=O)NCN(C)C | [CH2]C + CN(C)CNC([NH])=O | 385
ethyl: CCCNC(=O)NCN(C)C | [CH2]CC + CN(C)CNC([NH])=O | 387
acetoxy: CC(=O)OCNC(=O)NCN(C)C | [CH2]OC(C)=O + CN(C)CNC([NH])=O | 392
trifluoromethyl: CN(C)CNC(=O)NCC(F)(F)F | CN(C)CNC([NH])=O + [CH2]C(F)(F)F | 395
methylsulfonyl: CN(C)CNC(=O)NCS(C)(=O)=O | CN(C)CNC([NH])=O + [CH2]S(C)(=O)=O | 409

methoxy: CCCNc1cccc(OC)c1 | CCC[N]c1cccc(OC)c1 + [H] | 366
cyclopropyl: CCCNc1cccc(C2CC2)c1 | CCC[N]c1cccc(C2CC2)c1 + [H] | 367
amino: CCCNc1cccc(N)c1 | CCC[N]c1cccc(N)c1 + [H] | 368
hydroxy: CCCNc1cccc(O)c1 | CCC[N]c1cccc(O)c1 + [H] | 369
aminomethyl: CCCNc1cccc(CN)c1 | CCC[N]c1cccc(CN)c1 + [H] | 369
vinyl: C=Cc1cccc(NCCC)c1 | C=Cc1cccc([N]CCC)c1 + [H] | 369
acetamido: CCCNc1cccc(NC(C)=O)c1 | CCC[N]c1cccc(NC(C)=O)c1 + [H] | 370
acetyl: CCCNc1cccc(C(C)=O)c1 | CCC[N]c1cccc(C(C)=O)c1 + [H] | 370
hydroxymethyl: CCCNc1cccc(CO)c1 | CCC[N]c1cccc(CO)c1 + [H] | 371
fluoro: CCCNc1cccc(F)c1 | CCC[N]c1cccc(F)c1 + [H] | 371
methylsulfonyl: CCCNc1cccc(S(C)(=O)=O)c1 | CCC[N]c1cccc(S(C)(=O)=O)c1 + [H] | 376
cyano: CCCNc1cccc(C#N)c1 | CCC[N]c1cccc(C#N)c1 + [H] | 376

### Deprotonation enthalpy

substituent: molecule | product | deprotonation enthalpy (kJ/mol)
phenoxy: C=CC(OC(=O)CCN)Oc1ccccc1 | C=CC(OC(=O)[CH-]CN)Oc1ccccc1 | 1492
4-nitrophenyl: C=CC(OC(=O)CCN)c1ccc([N+](=O)[O-])cc1 | C=CC(OC(=O)[CH-]CN)c1ccc([N+](=O)[O-])cc1 | 1494
hydroxy: C=CC(O)OC(=O)CCN | C=CC(O)OC(=O)[CH-]CN | 1496
fluoro: C=CC(F)OC(=O)CCN | C=CC(F)OC(=O)[CH-]CN | 1497
4-methylphenyl: C=CC(OC(=O)CCN)c1ccc(C)cc1 | C=CC(OC(=O)[CH-]CN)c1ccc(C)cc1 | 1518
propynyl: C=CC(C#CC)OC(=O)CCN | C=CC(C#CC)OC(=O)[CH-]CN | 1521
H: C=CCOC(=O)CCN | C=CCOC(=O)[CH-]CN | 1531